A relaxed molecule, calculated positions (nm). Atoms in the order of the SMILES, hydrogens last

Positions:
C1 -0.0882 0.3669 -0.0007
C2 -0.0593 0.2564 0.0676
C3 -0.1311 0.1259 0.0490
C4 -0.2040 0.0879 0.1756
F5 -0.2816 -0.0244 0.1542
O6 -0.0409 0.0204 0.0213
C7 0.0151 0.0283 -0.1078
C8 0.1021 -0.0893 -0.1335
C9 0.1203 -0.1904 -0.0488
C10 0.2098 -0.3029 -0.0865
N11 0.2173 -0.4023 0.0064
O12 0.2734 -0.3064 -0.1903
H13 -0.1664 0.3676 -0.0755
H14 -0.0351 0.4594 0.0164
H15 0.0201 0.2563 0.1415
H16 -0.2042 0.1350 -0.0323
H17 -0.2695 0.1691 0.2069
H18 -0.1325 0.0651 0.2545
H19 0.0733 0.1205 -0.1195
H20 -0.0649 0.0316 -0.1832
H21 0.1542 -0.0919 -0.2285
H22 0.0700 -0.1919 0.0469
H23 0.2682 -0.4853 -0.0180
H24 0.1538 -0.4053 0.0838

SMILES: C=C[C@H](CF)OC/C=C/C(N)=O